Reaction thermochemistry (calculated, gas phase, 298.15 K, from a machine-learned potential, ±0.03 eV)

reaction                                                                            type                                             heat of reaction (eV)
C#CCN(C)C=Cc1ccc(F)cc1 + Br -> C#CCN(C)C(Br)Cc1ccc(F)cc1                            addition of hydrogen bromide to the C=C bond     -0.670
C#CCN(C)C=Cc1ccc(F)cc1 + O -> C#CCN(C)C(O)Cc1ccc(F)cc1                              addition of water to the C=C bond                -0.357
C#CCN(C)C=Cc1ccc(F)cc1 + ClCl -> C#CCN(C)C=Cc1ccc(F)cc1Cl + Cl                      chlorination of the aromatic ring                -1.246
C#CCN(C)C=Cc1ccc(F)cc1 + Cl -> C#CCN(C)C(Cl)Cc1ccc(F)cc1                            addition of hydrogen chloride to the C=C bond    -0.538
C#CCN(C)C=Cc1ccc(F)cc1 + [H][H] -> C#CCN(C)CCc1ccc(F)cc1                            hydrogenation of the C=C bond                    -0.953
C#CCN(C)C=Cc1ccc(F)cc1 + C -> C#C + CCN(C)C=Cc1ccc(F)cc1                            exchange of groups with methane                  0.219
C#CCN(C)C=Cc1ccc(F)cc1 + ClCl -> C#CCN(C=Cc1ccc(F)cc1)CCl + Cl                      chlorination of a saturated carbon               -1.334
C#CCN(C)C=Cc1ccc(F)cc1 + ClCl -> C#CC(Cl)N(C)C=Cc1ccc(F)cc1 + Cl                    chlorination of a saturated carbon               -1.302
C#CCN(C)C=Cc1ccc(OC)cc1 + O -> C#CCN(C)CC(O)c1ccc(OC)cc1                            addition of water to the C=C bond                -0.242
C#CCN(C)C=Cc1ccc(OC)cc1 + Cl -> C#CCN(C)C(Cl)Cc1ccc(OC)cc1                          addition of hydrogen chloride to the C=C bond    -0.555
C#CCN(C)C=Cc1ccc(OC)cc1 + O -> C#CCN(C)C(O)Cc1ccc(OC)cc1                            addition of water to the C=C bond                -0.317
C#CCN(C)C=Cc1ccc(OC)cc1 + C -> C#CC + COc1ccc(C=CN(C)C)cc1                          exchange of groups with methane                  0.075
C#CCN(C)C=Cc1ccc(OC)cc1 + O[N+](=O)[O-] -> C#CCN(C)C=Cc1ccc(OC)cc1[N+](=O)[O-] + O  nitration of the aromatic ring with nitric acid  -1.253
C#CCN(C)C=Cc1ccc(OC)cc1 + ClCl -> C#CCN(C)C=Cc1ccc(OC)cc1Cl + Cl                    chlorination of the aromatic ring                -1.296
C#CCN(C)C=Cc1ccc(OC)cc1 + C -> C#CCN(C)C=C + COc1ccc(C)cc1                          exchange of groups with methane                  0.290
C#CCN(C)C=Cc1ccc(OC)cc1 + [H][H] -> C=CCN(C)C=Cc1ccc(OC)cc1                         hydrogenation of the C#C bond to C=C             -1.802
C=C(C)CN(C)C=COC + [H][H] -> COC=CN(C)CC(C)C                                        hydrogenation of the C=C bond                    -1.212
C=C(C)CN(C)C=COC + Cl -> COC=CN(C)CC(C)CCl                                          addition of hydrogen chloride to the C=C bond    -0.600
C=C(C)CN(C)C=COC + Br -> COC=CN(C)CC(C)(C)Br                                        addition of hydrogen bromide to the C=C bond     -0.806
C=C(C)CN(C)C=COC + Br -> COC=CN(C)CC(C)CBr                                          addition of hydrogen bromide to the C=C bond     -0.702
C=C(C)CN(C)C=COC + O -> COC=CN(C)CC(C)CO                                            addition of water to the C=C bond                -0.255
C=C(C)CN(C)C=COC + C=CC=C -> COC=CN(C)CC1(C)CC=CCC1                                 Diels-Alder reaction with 1,3-butadiene          -1.630
C=C(C)CN(C)C=COC + BrBr -> COC=CN(C)CC(C)(Br)CBr                                    addition of bromine to the C=C bond              -1.286
C=C(C)CN(C)C=COC + BrBr -> C=C(C)CN(C)C(Br)C(Br)OC                                  addition of bromine to the C=C bond              -1.503
C=CC=CN(C)CC(=C)C + O -> C=CC(O)CN(C)CC(=C)C                                        addition of water to the C=C bond                -0.083
C=CC=CN(C)CC(=C)C + BrBr -> C=CC(Br)C(Br)N(C)CC(=C)C                                addition of bromine to the C=C bond              -0.900
C=CC=CN(C)CC(=C)C + [H][H] -> C=CCCN(C)CC(=C)C                                      hydrogenation of the C=C bond                    -0.794
C=CC=CN(C)CC(=C)C + Cl -> C=CC(Cl)CN(C)CC(=C)C                                      addition of hydrogen chloride to the C=C bond    -0.194
C=CC=CN(C)CC(=C)C + Cl -> C=C(C)CN(C)C=CC(C)Cl                                      addition of hydrogen chloride to the C=C bond    -0.573
C=CC=CN(C)CC(=C)C + Br -> C=CC=CN(C)CC(C)CBr                                        addition of hydrogen bromide to the C=C bond     -0.638
C=CC=CN(C)CC(=C)C + C=C -> C=C(C)CN(C)C1C=CCCC1                                     Diels-Alder reaction with ethylene               -1.445
C=CC=CN(C)CC(=C)C + Br -> C=C(C)CN(C)C=CCCBr                                        addition of hydrogen bromide to the C=C bond     -0.508
C=CC=CN(C)CCC(C)=O + ClCl -> C=CC=CN(CCl)CCC(C)=O + Cl                              chlorination of a saturated carbon               -1.439
C=CC=CN(C)CCC(C)=O + BrBr -> C=CC(Br)C(Br)N(C)CCC(C)=O                              addition of bromine to the C=C bond              -1.006
C=CC=CN(C)CCC(C)=O + Br -> C=CCC(Br)N(C)CCC(C)=O                                    addition of hydrogen bromide to the C=C bond     -0.529
C=CC=CN(C)CCC(C)=O + O -> CC(=O)CCN(C)C=CCCO                                        addition of water to the C=C bond                -0.201
C=CC=CN(C)CCC(C)=O + CO -> C=CC=CN(C)CCC(C)(O)OC                                    addition of methanol to the carbonyl group       -0.434
C=CC=CN(C)CCC(C)=O + Cl -> CC(=O)CCN(C)C=CC(C)Cl                                    addition of hydrogen chloride to the C=C bond    -0.538
C=CC=CN(C)CCC(C)=O + NO -> C=CC=CN(C)CCC(C)=NO + O                                  oxime formation                                  -0.449
C=CC=CN(C)CCC(C)=O + C=CC=C -> CC(=O)CCN(C)C=CC1CC=CCC1                             Diels-Alder reaction with 1,3-butadiene          -1.446
C=CCC=CN(C)C + O -> CC(O)CC=CN(C)C                                                  addition of water to the C=C bond                -0.633
C=CCC=CN(C)C + Br -> CC(Br)CC=CN(C)C                                                addition of hydrogen bromide to the C=C bond     -0.886
C=CCC=CN(C)C + Cl -> CN(C)C=CCCCCl                                                  addition of hydrogen chloride to the C=C bond    -0.690
C=CCC=CN(C)C + BrBr -> C=CCC(Br)C(Br)N(C)C                                          addition of bromine to the C=C bond              -1.375
C=CCC=CN(C)C + [H][H] -> CCCC=CN(C)C                                                hydrogenation of the C=C bond                    -1.306
C=CCC=CN(C)C + ClCl -> C=CCC=CN(C)CCl + Cl                                          chlorination of a saturated carbon               -1.457
C=CCC=CN(C)C + Cl -> C=CCC(Cl)CN(C)C                                                addition of hydrogen chloride to the C=C bond    -0.499
C=CCC=CN(C)C + C -> C=C + CCC=CN(C)C                                                exchange of groups with methane                  0.225
C=CCCN(C)C=CC(=O)O + C=CC=C -> CN(C=CC(=O)O)CCC1CC=CCC1                             Diels-Alder reaction with 1,3-butadiene          -1.693
C=CCCN(C)C=CC(=O)O + ClCl -> C=CCCN(C=CC(=O)O)CCl + Cl                              chlorination of a saturated carbon               -1.306
C=CCCN(C)C=CC(=O)O + Br -> CC(Br)CCN(C)C=CC(=O)O                                    addition of hydrogen bromide to the C=C bond     -0.838
C=CCCN(C)C=CC(=O)O -> C=CCCN(C)C=C + O=C=O                                          loss of carbon dioxide                           0.054
C=CCCN(C)C=CC(=O)O + BrBr -> CN(C=CC(=O)O)CCC(Br)CBr                                addition of bromine to the C=C bond              -1.242
C=CCCN(C)C=CC(=O)O + C -> C=CCCN(C)C=C + CC(=O)O                                    exchange of groups with methane                  0.448
C=CCCN(C)C=CC(=O)O + ClCl -> C=CCC(Cl)N(C)C=CC(=O)O + Cl                            chlorination of a saturated carbon               -1.382
C=CCCN(C)C=CC(=O)O + [H][H] -> CCCCN(C)C=CC(=O)O                                    hydrogenation of the C=C bond                    -1.305
C=CCCN(C)C=CSC + C=CC=C -> CSC=CN(C)CCC1CC=CCC1                                     Diels-Alder reaction with 1,3-butadiene          -1.697
C=CCCN(C)C=CSC + Br -> C=CCCN(C)CC(Br)SC                                            addition of hydrogen bromide to the C=C bond     -0.401
C=CCCN(C)C=CSC + BrBr -> C=CCCN(C)C(Br)C(Br)SC                                      addition of bromine to the C=C bond              -1.115
C=CCCN(C)C=CSC + O -> C=CCCN(C)C(O)CSC                                              addition of water to the C=C bond                -0.364
C=CCCN(C)C=CSC + C=CC=C -> C=CCCN(C)C1CC=CCC1SC                                     Diels-Alder reaction with 1,3-butadiene          -1.359
C=CCCN(C)C=CSC + [H][H] -> CCCCN(C)C=CSC                                            hydrogenation of the C=C bond                    -1.271
C=CCCN(C)C=CSC + BrBr -> CSC=CN(C)CCC(Br)CBr                                        addition of bromine to the C=C bond              -1.313
C=CCCN(C)C=CSC + Br -> C=CCCN(C)C(Br)CSC                                            addition of hydrogen bromide to the C=C bond     -0.728
C=CCCN(C)C=Cc1ccncc1 + ClCl -> C=CCCN(C)C=Cc1ccncc1Cl + Cl                          chlorination of the aromatic ring                -1.269
C=CCCN(C)C=Cc1ccncc1 + O[N+](=O)[O-] -> C=CCCN(C)C=Cc1ccnc([N+](=O)[O-])c1 + O      nitration of the aromatic ring with nitric acid  -1.322
C=CCCN(C)C=Cc1ccncc1 + C=CC=C -> C=CCCN(C)C1CC=CCC1c1ccncc1                         Diels-Alder reaction with 1,3-butadiene          -1.293
C=CCCN(C)C=Cc1ccncc1 + Br -> CC(Br)CCN(C)C=Cc1ccncc1                                addition of hydrogen bromide to the C=C bond     -0.862
C=CCCN(C)C=Cc1ccncc1 + ClCl -> C=CCCN(C)C=Cc1ccnc(Cl)c1 + Cl                        chlorination of the aromatic ring                -1.365
C=CCCN(C)C=Cc1ccncc1 + ClCl -> C=CCC(Cl)N(C)C=Cc1ccncc1 + Cl                        chlorination of a saturated carbon               -1.440
C=CCCN(C)C=Cc1ccncc1 + Cl -> CC(Cl)CCN(C)C=Cc1ccncc1                                addition of hydrogen chloride to the C=C bond    -0.826
C=CCCN(C)C=Cc1ccncc1 + O[N+](=O)[O-] -> C=CCCN(C)C=Cc1ccncc1[N+](=O)[O-] + O        nitration of the aromatic ring with nitric acid  -1.191
C=CCN(C)C=C + [H][H] -> C=CN(C)CCC                                                  hydrogenation of the C=C bond                    -1.319
C=CCN(C)C=C + C -> C=C + C=CN(C)CC                                                  exchange of groups with methane                  0.205
C=CCN(C)C=C + BrBr -> C=CCN(C)C(Br)CBr                                              addition of bromine to the C=C bond              -1.327
C=CCN(C)C=C + Br -> C=CCN(C)C(C)Br                                                  addition of hydrogen bromide to the C=C bond     -0.894
C=CCN(C)C=C + Cl -> C=CCN(C)C(C)Cl                                                  addition of hydrogen chloride to the C=C bond    -0.756
C=CCN(C)C=C + ClCl -> C=CCN(C=C)CCl + Cl                                            chlorination of a saturated carbon               -1.398
C=CCN(C)C=C + ClCl -> C=CC(Cl)N(C)C=C + Cl                                          chlorination of a saturated carbon               -1.448
C=CCN(C)C=C + C=CC=C -> C=CCN(C)C1CC=CCC1                                           Diels-Alder reaction with 1,3-butadiene          -1.439
C=CCN(C)C=CCl + Br -> CC(Br)CN(C)C=CCl                                              addition of hydrogen bromide to the C=C bond     -0.855
C=CCN(C)C=CCl + C -> C=C + CCN(C)C=CCl                                              exchange of groups with methane                  0.203
C=CCN(C)C=CCl + Br -> C=CCN(C)CC(Cl)Br                                              addition of hydrogen bromide to the C=C bond     -0.402
C=CCN(C)C=CCl + ClCl -> C=CC(Cl)N(C)C=CCl + Cl                                      chlorination of a saturated carbon               -1.420
C=CCN(C)C=CCl + C -> C=CC + CN(C)C=CCl                                              exchange of groups with methane                  0.157
C=CCN(C)C=CCl + O -> C=CCN(C)C(O)CCl                                                addition of water to the C=C bond                -0.495
C=CCN(C)C=CCl + BrBr -> CN(C=CCl)CC(Br)CBr                                          addition of bromine to the C=C bond              -1.239
C=CCN(C)C=CCl + C=CC=C -> CN(C=CCl)CC1CC=CCC1                                       Diels-Alder reaction with 1,3-butadiene          -1.742
C=CCN(C)C=COc1ccccc1 + Br -> CC(Br)CN(C)C=COc1ccccc1                                addition of hydrogen bromide to the C=C bond     -0.870
C=CCN(C)C=COc1ccccc1 + C -> C=CC + CN(C)C=COc1ccccc1                                exchange of groups with methane                  0.159
C=CCN(C)C=COc1ccccc1 + ClCl -> C=CCN(C)C=COc1cccc(Cl)c1 + Cl                        chlorination of the aromatic ring                -1.271
C=CCN(C)C=COc1ccccc1 + ClCl -> C=CC(Cl)N(C)C=COc1ccccc1 + Cl                        chlorination of a saturated carbon               -1.434
C=CCN(C)C=COc1ccccc1 + ClCl -> C=CCN(C)C=COc1ccccc1Cl + Cl                          chlorination of the aromatic ring                -1.173
C=CCN(C)C=COc1ccccc1 + BrBr -> CN(C=COc1ccccc1)CC(Br)CBr                            addition of bromine to the C=C bond              -1.300
C=CCN(C)C=COc1ccccc1 + O -> C=CCN(C)C(O)COc1ccccc1                                  addition of water to the C=C bond                -0.466
C=CCN(C)C=COc1ccccc1 + C -> C=C + CCN(C)C=COc1ccccc1                                exchange of groups with methane                  0.211